## Computed bond lengths and angles (gas phase, atoms numbered as in the SMILES, hydrogens last)

### c1cnc2nc(CO[C@@H]3CCCc4ccncc43)ccc2c1

bond: length (Å)
C1:C2: 1.413
C2:N3: 1.314
N3:C4: 1.358
C4:N5: 1.362
N5:C6: 1.313
C6-C7: 1.509
C7-O8: 1.417
O8-C9: 1.434
C9-C10: 1.522
C10-C11: 1.522
C11-C12: 1.522
C12-C13: 1.505
C13:C14: 1.396
C14:C15: 1.384
C15:N16: 1.340
N16:C17: 1.330
C17:C18: 1.396
C6:C19: 1.420
C19:C20: 1.364
C20:C21: 1.416
C21:C22: 1.411
C22:C1: 1.368
C21:C4: 1.416
C18-C9: 1.506
C18:C13: 1.392

angle: value (degrees)
C2-C1-C22: 118.5
C1-C2-N3: 124.6
C2-N3-C4: 117.4
N3-C4-N5: 115.5
N3-C4-C21: 122.4
N5-C4-C21: 122.1
C4-N5-C6: 118.0
N5-C6-C7: 117.1
N5-C6-C19: 124.0
C7-C6-C19: 119.0
C6-C7-O8: 111.6
C7-O8-C9: 112.7
O8-C9-C10: 110.7
O8-C9-C18: 106.8

### c1cnc2nc3c(nc2c1)CCCC3

bond: length (Å)
C1:C2: 1.414
C2:N3: 1.314
N3:C4: 1.357
C4:N5: 1.357
N5:C6: 1.311
C6:C7: 1.436
C7:N8: 1.311
N8:C9: 1.360
C9:C10: 1.410
C7-C11: 1.505
C11-C12: 1.523
C12-C13: 1.523
C13-C14: 1.523
C10:C1: 1.368
C9:C4: 1.411
C14-C6: 1.506

angle: value (degrees)
C2-C1-C10: 118.8
C1-C2-N3: 124.6
C2-N3-C4: 117.0
N3-C4-N5: 116.6
N3-C4-C9: 122.8
N5-C4-C9: 120.6
C4-N5-C6: 117.3
N5-C6-C7: 122.1
N5-C6-C14: 117.1
C7-C6-C14: 120.8
C6-C7-N8: 121.4
C6-C7-C11: 121.1
N8-C7-C11: 117.5
C7-N8-C9: 117.0

### c1cnc2nc3c(nc2c1)CCCCO3

bond: length (Å)
C1:C2: 1.411
C2:N3: 1.317
N3:C4: 1.353
C4:N5: 1.363
N5:C6: 1.296
C6:C7: 1.440
C7:N8: 1.307
N8:C9: 1.365
C9:C10: 1.408
C7-C11: 1.499
C11-C12: 1.531
C12-C13: 1.523
C13-C14: 1.513
C14-O15: 1.437
C10:C1: 1.370
C9:C4: 1.411
O15-C6: 1.356

angle: value (degrees)
C2-C1-C10: 118.7
C1-C2-N3: 124.6
C2-N3-C4: 117.0
N3-C4-N5: 116.6
N3-C4-C9: 122.8
N5-C4-C9: 120.6
C4-N5-C6: 116.4
N5-C6-C7: 123.8
N5-C6-O15: 117.3
C7-C6-O15: 118.9
C6-C7-N8: 120.3
C6-C7-C11: 121.0
N8-C7-C11: 118.7
C7-N8-C9: 117.1

### c1cnc2nc3scnc3cc2n1

bond: length (Å)
C1:C2: 1.422
C2:N3: 1.307
N3:C4: 1.362
C4:N5: 1.353
N5:C6: 1.308
C6:S7: 1.742
S7:C8: 1.744
C8:N9: 1.291
N9:C10: 1.385
C10:C11: 1.373
C11:C12: 1.406
C12:N13: 1.366
N13:C1: 1.306
C12:C4: 1.424
C10:C6: 1.428

angle: value (degrees)
C2-C1-N13: 122.5
C1-C2-N3: 123.1
C2-N3-C4: 116.1
N3-C4-N5: 116.1
N3-C4-C12: 120.9
N5-C4-C12: 123.0
C4-N5-C6: 115.2
N5-C6-S7: 124.3
N5-C6-C10: 126.8
S7-C6-C10: 108.9
C6-S7-C8: 88.2
S7-C8-N9: 118.2
C8-N9-C10: 109.4
N9-C10-C11: 126.7

### c1cnc2nc[nH]c2c1

bond: length (Å)
C1:C2: 1.404
C2:N3: 1.331
N3:C4: 1.333
C4:N5: 1.384
N5:C6: 1.303
C6:N7: 1.371
N7:C8: 1.375
C8:C9: 1.386
C9:C1: 1.386
C8:C4: 1.409

angle: value (degrees)
C2-C1-C9: 120.3
C1-C2-N3: 124.9
C2-N3-C4: 114.8
N3-C4-N5: 125.6
N3-C4-C8: 124.1
N5-C4-C8: 110.3
C4-N5-C6: 104.3
N5-C6-N7: 114.1
C6-N7-C8: 106.3
N7-C8-C9: 134.3
N7-C8-C4: 104.9
C9-C8-C4: 120.8
C8-C9-C1: 115.0

### c1cnc2ncc(CC[C@@H]3CNCCC[C@@H]4NNC[C@H]34)nc2c1

bond: length (Å)
C1:C2: 1.414
C2:N3: 1.315
N3:C4: 1.355
C4:N5: 1.363
N5:C6: 1.306
C6:C7: 1.429
C7-C8: 1.498
C8-C9: 1.537
C9-C10: 1.532
C10-C11: 1.539
C11-N12: 1.461
N12-C13: 1.459
C13-C14: 1.523
C14-C15: 1.535
C15-C16: 1.517
C16-N17: 1.466
N17-N18: 1.446
N18-C19: 1.488
C19-C20: 1.532
C7:N21: 1.311
N21:C22: 1.365
C22:C23: 1.410
C23:C1: 1.368
C22:C4: 1.412
C20-C10: 1.537
C20-C16: 1.534

angle: value (degrees)
C2-C1-C23: 118.8
C1-C2-N3: 124.5
C2-N3-C4: 117.0
N3-C4-N5: 116.5
N3-C4-C22: 122.9
N5-C4-C22: 120.6
C4-N5-C6: 116.0
N5-C6-C7: 123.8
C6-C7-C8: 119.9
C6-C7-N21: 121.0
C8-C7-N21: 119.0
C7-C8-C9: 111.8
C8-C9-C10: 113.3
C9-C10-C11: 109.6